Bond dissociation enthalpies (calculated, gas phase, 298.15 K, from a machine-learned potential, ±0.5 kcal/mol)

C#Cc1coc(C=O)n1:

bond	radicals formed	bond dissociation enthalpy (kcal/mol)
C-H	C#Cc1coc([C]=O)n1 + hydrogen atom, [H]	93.4
C-C	C#Cc1co[c]n1 + formyl radical, [CH]=O	102.3
C-H	C#Cc1[c]oc(C=O)n1 + hydrogen atom, [H]	122.1
C-H	[C]#Cc1coc(C=O)n1 + hydrogen atom, [H]	132.0
C-C	[C]#C + O=Cc1n[c]co1	144.6

C#Cc1coc(CN)n1:

bond	radicals formed	bond dissociation enthalpy (kcal/mol)
C-N	C#Cc1coc([CH2])n1 + amino radical, [NH2]	74.0
C-H	C#Cc1coc([CH]N)n1 + hydrogen atom, [H]	79.1
N-H	C#Cc1coc(C[NH])n1 + hydrogen atom, [H]	101.2
C-C	C#Cc1co[c]n1 + [CH2]N	105.7
C-H	C#Cc1[c]oc(CN)n1 + hydrogen atom, [H]	121.7
C-H	[C]#Cc1coc(CN)n1 + hydrogen atom, [H]	130.2
C-C	[C]#C + NCc1n[c]co1	145.0

C#Cc1coc(CO)n1:

bond	radicals formed	bond dissociation enthalpy (kcal/mol)
C-O	C#Cc1coc([CH2])n1 + hydroxyl radical, [OH]	81.3
C-H	C#Cc1coc([CH]O)n1 + hydrogen atom, [H]	81.6
O-H	C#Cc1coc(C[O])n1 + hydrogen atom, [H]	107.8
C-C	C#Cc1co[c]n1 + [CH2]O	108.8
C-H	C#Cc1[c]oc(CO)n1 + hydrogen atom, [H]	122.4
C-H	[C]#Cc1coc(CO)n1 + hydrogen atom, [H]	130.9
C-C	[C]#C + OCc1n[c]co1	145.2

C#Cc1cocn1:

bond	radicals formed	bond dissociation enthalpy (kcal/mol)
C-H	C#Cc1co[c]n1 + hydrogen atom, [H]	119.2
C-H	C#Cc1[c]ocn1 + hydrogen atom, [H]	122.2
C-H	[C]#Cc1cocn1 + hydrogen atom, [H]	131.0
C-C	[C]#C + [c]1cocn1	144.8